## Isomers (computed, isolated molecules, 298.15 K)

### C7H11ClO2 (±0.8 kJ/mol)

| isomer | enthalpy above the lowest of these (kJ/mol) |
| --- | --- |
| CC(C)[C@H]1COC(=O)[C@@H]1Cl | 4.0 |
| CC(C)[C@H]1COC(=O)[C@H]1Cl | 0.0 |

### C7H6F3NO4 (±1 kJ/mol)

| isomer | enthalpy above the lowest of these (kJ/mol) |
| --- | --- |
| O=C(O)C[C@H]1C(=O)NC(=O)[C@H]1C(F)(F)F | 12.1 |
| O=C(O)C[C@H]1C(=O)NC(=O)[C@@H]1C(F)(F)F | 0.0 |

### C8H6F3NO2S (±3 kJ/mol)

| isomer | enthalpy above the lowest of these (kJ/mol) |
| --- | --- |
| CSc1ccc(C(F)(F)F)c([N+](=O)[O-])c1 | 303.3 |
| O=C(Cc1cccs1)O/N=C/C(F)(F)F | 211.2 |
| O=C1N[C@H](c2cccs2)[C@H]1OC(F)(F)F | 83.9 |
| N#C[C@](O)(Cc1cccs1)OC(F)(F)F | 82.4 |
| O=C(COC(F)(F)F)/N=C/c1cccs1 | 81.2 |
| O=C(O)N(S)c1ccc(C(F)(F)F)cc1 | 0.0 |

### C13H15NO2 (±3 kJ/mol)

| isomer | enthalpy above the lowest of these (kJ/mol) |
| --- | --- |
| C#CCCN(C=O)Cc1ccc(OC)cc1 | 178.4 |
| NC[C@H](COc1ccccc1)c1ccco1 | 84.0 |
| NC[C@H](Cc1ccco1)Oc1ccccc1 | 74.0 |
| Nc1ccc(C[C@H](CO)c2ccco2)cc1 | 31.8 |
| CC(=O)CC[C@H](CO)c1ccc(C#N)cc1 | 0.0 |

### C11H19NO2 (±1 kJ/mol)

| isomer | enthalpy above the lowest of these (kJ/mol) |
| --- | --- |
| C=C[C@H](OC/C=C\C(C)(C)C)C(N)=O | 19.7 |
| C=C[C@H](OC/C=C/C(C)(C)C)C(N)=O | 0.0 |

### C7H10F2O (±1.9 kJ/mol)

| isomer | enthalpy above the lowest of these (kJ/mol) |
| --- | --- |
| COC/C=C/C=C/C(F)F | 112.8 |
| C=CC/C=C/[C@H](O)C(F)F | 78.8 |
| CCCC(=O)/C=C/C(F)F | 12.7 |
| CC(=O)CC/C=C/C(F)F | 3.3 |
| CC/C=C/C(=O)CC(F)F | 0.0 |

### C10H18O2S (±1 kJ/mol)

| isomer | enthalpy above the lowest of these (kJ/mol) |
| --- | --- |
| C=C[C@H](O/C=C\C(C)(C)C)[S@](C)=O | 3.6 |
| C=C[C@H](O/C=C\C(C)(C)C)[S@@](C)=O | 2.9 |
| C=C[C@H](O/C=C/C(C)(C)C)[S@](C)=O | 1.6 |
| C=C[C@H](O/C=C/C(C)(C)C)[S@@](C)=O | 0.0 |

### C14H20O3Si (±3 kJ/mol)

| isomer | enthalpy above the lowest of these (kJ/mol) |
| --- | --- |
| C=C[C@H](OC(=O)COc1ccccc1)[Si](C)(C)C | 54.4 |
| C=C[C@H](OC(=O)C[Si](C)(C)C)Oc1ccccc1 | 0.0 |